## Effects of one substituent, computed (isolated molecules, 298.15 K, machine-learned potential, ±0.02 eV)

### Bond dissociation enthalpy

substituent	molecule	product	bond dissociation enthalpy (eV)
acetoxy	CC(=O)Oc1cccc(CCF)c1	CC(=O)Oc1c[c]cc(CCF)c1 + [H]	4.899
nitro	O=[N+]([O-])c1cccc(CCF)c1	O=[N+]([O-])c1c[c]cc(CCF)c1 + [H]	4.920
methoxycarbonyl	COC(=O)c1cccc(CCF)c1	COC(=O)c1c[c]cc(CCF)c1 + [H]	4.898
methoxy	COc1cccc(CCF)c1	COc1c[c]cc(CCF)c1 + [H]	4.878
H	FCCc1ccccc1	FCCc1c[c]ccc1 + [H]	4.886
phenyl	FCCc1cccc(-c2ccccc2)c1	FCCc1c[c]cc(-c2ccccc2)c1 + [H]	4.886
methylthio	CSc1cccc(CCF)c1	CSc1c[c]cc(CCF)c1 + [H]	4.877
dimethylamino	CN(C)c1cccc(CCF)c1	CN(C)c1c[c]cc(CCF)c1 + [H]	4.868

substituent	molecule	product	bond dissociation enthalpy (eV)
carbamoyl	Cc1cccc(C(=O)CC(N)=O)c1	Cc1c[c]ccc1 + NC(=O)C[C]=O	4.314
aminomethyl	Cc1cccc(C(=O)CCN)c1	Cc1c[c]ccc1 + NCC[C]=O	4.271
acetoxy	CC(=O)OCC(=O)c1cccc(C)c1	CC(=O)OC[C]=O + Cc1c[c]ccc1	4.276
fluoro	Cc1cccc(C(=O)CF)c1	Cc1c[c]ccc1 + O=[C]CF	4.235
tert-butyl	Cc1cccc(C(=O)CC(C)(C)C)c1	Cc1c[c]ccc1 + CC(C)(C)C[C]=O	4.187
mercapto	Cc1cccc(C(=O)CS)c1	Cc1c[c]ccc1 + O=[C]CS	4.245
cyano	Cc1cccc(C(=O)CC#N)c1	Cc1c[c]ccc1 + N#CC[C]=O	4.341
methylthio	CSCC(=O)c1cccc(C)c1	CSC[C]=O + Cc1c[c]ccc1	4.266

### Proton affinity

substituent	molecule	product	proton affinity (eV)
methylsulfonyl	CS(=O)(=O)CC(=O)OC(=O)CCCl	CS(=O)(=O)CC(=O)OC(=[OH+])CCCl	8.384
fluoromethyl	O=C(CCF)OC(=O)CCCl	O=C(CCF)OC(=[OH+])CCCl	8.545
propargyl	C#CCCC(=O)OC(=O)CCCl	C#CCCC(=O)OC(=[OH+])CCCl	8.655
chloro	O=C(CCl)OC(=O)CCCl	O=C(CCl)OC(=[OH+])CCCl	8.333
H	CC(=O)OC(=O)CCCl	CC(=O)OC(=[OH+])CCCl	8.588
cyclopropyl	O=C(CCCl)OC(=O)CC1CC1	O=C(CC1CC1)OC(=[OH+])CCCl	8.707